# Computed bond lengths and angles (isolated molecules, atoms numbered as in the SMILES, hydrogens last)

## C=Cc1nccc(OC[C@@H]2CNC[C@@]3(CN)CC[C@H]23)n1

bond: length (Å)
- C1=C2: 1.334
- C2-C3: 1.471
- C3:N4: 1.330
- N4:C5: 1.340
- C5:C6: 1.376
- C6:C7: 1.399
- C7-O8: 1.335
- O8-C9: 1.440
- C9-C10: 1.511
- C10-C11: 1.543
- C11-N12: 1.465
- N12-C13: 1.472
- C13-C14: 1.518
- C14-C15: 1.531
- C15-N16: 1.466
- C14-C17: 1.555
- C17-C18: 1.561
- C18-C19: 1.540
- C7:N20: 1.322
- N20:C3: 1.347
- C19-C10: 1.515
- C19-C14: 1.538

angle: value (degrees)
- C1-C2-C3: 123.5
- C2-C3-N4: 118.7
- C2-C3-N20: 115.2
- N4-C3-N20: 126.1
- C3-N4-C5: 115.8
- N4-C5-C6: 123.3
- C5-C6-C7: 115.8
- C6-C7-O8: 117.5
- C6-C7-N20: 122.5
- O8-C7-N20: 120.0
- C7-O8-C9: 116.8
- O8-C9-C10: 106.3
- C9-C10-C11: 113.3
- C9-C10-C19: 115.4

## C=Cc1nccc(OC[C@@H]2CNC[C@]3(CN)CC[C@H]23)n1

bond: length (Å)
- C1=C2: 1.334
- C2-C3: 1.469
- C3:N4: 1.329
- N4:C5: 1.345
- C5:C6: 1.373
- C6:C7: 1.403
- C7-O8: 1.335
- O8-C9: 1.436
- C9-C10: 1.514
- C10-C11: 1.531
- C11-N12: 1.455
- N12-C13: 1.457
- C13-C14: 1.538
- C14-C15: 1.514
- C15-N16: 1.467
- C14-C17: 1.547
- C17-C18: 1.544
- C18-C19: 1.548
- C7:N20: 1.317
- N20:C3: 1.348
- C19-C10: 1.523
- C19-C14: 1.557

angle: value (degrees)
- C1-C2-C3: 123.8
- C2-C3-N4: 116.2
- C2-C3-N20: 117.7
- N4-C3-N20: 126.1
- C3-N4-C5: 115.9
- N4-C5-C6: 123.1
- C5-C6-C7: 115.7
- C6-C7-O8: 117.1
- C6-C7-N20: 122.7
- O8-C7-N20: 120.2
- C7-O8-C9: 117.0
- O8-C9-C10: 108.1
- C9-C10-C11: 112.9
- C9-C10-C19: 113.0

## C=Cc1ncccc1/C=N/Cc1nccc(CN)n1

bond: length (Å)
- C1=C2: 1.337
- C2-C3: 1.472
- C3:N4: 1.345
- N4:C5: 1.329
- C5:C6: 1.392
- C6:C7: 1.382
- C7:C8: 1.395
- C8-C9: 1.472
- C9=N10: 1.273
- N10-C11: 1.454
- C11-C12: 1.508
- C12:N13: 1.334
- N13:C14: 1.335
- C14:C15: 1.385
- C15:C16: 1.390
- C16-C17: 1.509
- C17-N18: 1.457
- C16:N19: 1.335
- C8:C3: 1.405
- N19:C12: 1.335

angle: value (degrees)
- C1-C2-C3: 125.7
- C2-C3-N4: 113.8
- C2-C3-C8: 124.1
- N4-C3-C8: 122.1
- C3-N4-C5: 118.4
- N4-C5-C6: 123.6
- C5-C6-C7: 118.1
- C6-C7-C8: 119.5
- C7-C8-C9: 119.1
- C7-C8-C3: 118.2
- C9-C8-C3: 122.7
- C8-C9-N10: 121.0
- C9-N10-C11: 116.1
- N10-C11-C12: 109.0

## C=Cc1ncccc1/C=N\Cc1nccc(CN)n1

bond: length (Å)
- C1=C2: 1.336
- C2-C3: 1.471
- C3:N4: 1.341
- N4:C5: 1.332
- C5:C6: 1.389
- C6:C7: 1.387
- C7:C8: 1.391
- C8-C9: 1.488
- C9=N10: 1.272
- N10-C11: 1.459
- C11-C12: 1.508
- C12:N13: 1.332
- N13:C14: 1.339
- C14:C15: 1.381
- C15:C16: 1.394
- C16-C17: 1.505
- C17-N18: 1.460
- C16:N19: 1.332
- C8:C3: 1.406
- N19:C12: 1.337

angle: value (degrees)
- C1-C2-C3: 123.5
- C2-C3-N4: 117.3
- C2-C3-C8: 120.4
- N4-C3-C8: 122.3
- C3-N4-C5: 118.3
- N4-C5-C6: 123.6
- C5-C6-C7: 118.2
- C6-C7-C8: 119.3
- C7-C8-C9: 120.8
- C7-C8-C3: 118.3
- C9-C8-C3: 120.8
- C8-C9-N10: 130.2
- C9-N10-C11: 123.7
- N10-C11-C12: 119.0